Computed enthalpies of isomers (isolated molecules, 298.15 K)

**C9H14O4 (±0.2 kcal/mol)**

isomer	ΔH relative to the lowest isomer listed (kcal/mol)
CC(=O)C[C@H](C[C@H]1CO1)OC(C)=O	0.8
CC(=O)C[C@H](C[C@@H]1CO1)OC(C)=O	0.0

**C7H13NO (±0.19 kcal/mol)**

isomer	ΔH relative to the lowest isomer listed (kcal/mol)
O/N=C\CC1CCCC1	0.6
O/N=C/CC1CCCC1	0.0

**C5H8FNO2 (±0.19 kcal/mol)**

isomer	ΔH relative to the lowest isomer listed (kcal/mol)
COC(=O)C/N=C\CF	2.0
COC(=O)C/N=C/CF	0.0

**C7H11NO (±0.4 kcal/mol)**

isomer	ΔH relative to the lowest isomer listed (kcal/mol)
CC(=O)C=C=CN(C)C	23.7
NC/C=C/C=C/C=C/O	13.3
NCC(=O)/C=C\C1CC1	12.7
C=CCC(=O)/C=C/CN	8.7
C=C(C)/C=C/C(=O)CN	0.0

**C7H11NO3 (±0.5 kcal/mol)**

isomer	ΔH relative to the lowest isomer listed (kcal/mol)
CC(=O)C[C@H]1C[N@@]1OC(C)=O	12.3
C#CC[C@H](NCCO)C(=O)O	0.0

**C8H15BO2 (±0.5 kcal/mol)**

isomer	ΔH relative to the lowest isomer listed (kcal/mol)
CC(C)(C)C=C=CCB(O)O	33.0
C=C(/C=C/C(C)(C)C)B(O)O	20.9
CC(C)(C)/C=C/C=C/B(O)O	18.1
OB(O)[C@H]1CC[C@@H]2CC[C@@H]2C1	17.7
C=C(C)[C@H]1CC[C@@H](B(O)O)C1	14.9
OB(O)[C@H]1CC[C@H]2CCC[C@H]21	0.0